Heats of reaction, computed (isolated molecules, 298.15 K, ±0.6 kcal/mol)

| reaction | type | heat of reaction (kcal/mol) | ΔG (kcal/mol) |
| --- | --- | --- | --- |
| C#CCOC(=O)NCCN + O → C#CCOC(=O)O + NCCN | hydrolysis of the C(=O)-N bond | 9.4 | 8.6 |
| C#CCOC(=O)NCCN + C → C#CCOC(=O)NC + CCN | exchange of groups with methane | 5.5 | 2.7 |
| C#CCOC(=O)NCCN + ClCl → C#CC(Cl)OC(=O)NCCN + Cl | chlorination of a saturated carbon | -28.4 | -27.4 |
| C#CCOC(=O)NCCN + O → C#CCO + NCCNC(=O)O | hydrolysis of the C(=O)-O bond | 1.7 | 0.6 |
| C#CCOC(=O)NCCN + C → C#C + CCOC(=O)NCCN | exchange of groups with methane | 1.9 | 2.0 |
| C#CCOC(=O)NCCN + ClCl → C#CCOC(=O)NCC(N)Cl + Cl | chlorination of a saturated carbon | -35.6 | -34.3 |
| C#CCOC(=O)NCCN + [H][H] → C=CCOC(=O)NCCN | hydrogenation of the C#C bond to C=C | -43.4 | -34.4 |
| C#CCOC(=O)NCCc1ccccc1 + O → C#CCO + O=C(O)NCCc1ccccc1 | hydrolysis of the C(=O)-O bond | 2.6 | 0.8 |
| C#CCOC(=O)NCCc1ccccc1 + O → C#CCOC(=O)O + NCCc1ccccc1 | hydrolysis of the C(=O)-N bond | 10.0 | 8.1 |
| C#CCOC(=O)NCCc1ccccc1 + C → C#CC + COC(=O)NCCc1ccccc1 | exchange of groups with methane | 0.3 | -1.2 |
| C#CCOC(=O)NCCc1ccccc1 + O[N+](=O)[O-] → C#CCOC(=O)NCCc1cccc([N+](=O)[O-])c1 + O | nitration of the aromatic ring with nitric acid | -30.6 | -28.3 |
| C#CCOC(=O)NCCc1ccccc1 + ClCl → C#CCOC(=O)NCCc1cccc(Cl)c1 + Cl | chlorination of the aromatic ring | -29.5 | -28.7 |
| C#CCOC(=O)NCCc1ccccc1 + ClCl → C#CCOC(=O)NC(Cl)Cc1ccccc1 + Cl | chlorination of a saturated carbon | -30.6 | -30.0 |
| C#CCOC(=O)NCCc1ccccc1 + ClCl → C#CCOC(=O)NCCc1ccccc1Cl + Cl | chlorination of the aromatic ring | -29.6 | -28.8 |
| C#CCOC(=O)NCCc1ccccc1 + [H][H] → C=CCOC(=O)NCCc1ccccc1 | hydrogenation of the C#C bond to C=C | -42.9 | -33.8 |
| C#CCOC(=O)NCCl + O → C#CCOC(=O)NCO + Cl | exchange of chlorine for hydroxyl | 1.1 | 1.7 |
| C#CCOC(=O)NCCl + ClCl → C#CCOC(=O)NC(Cl)Cl + Cl | chlorination of a saturated carbon | -25.1 | -24.6 |
| C#CCOC(=O)NCCl + C → C#C + CCOC(=O)NCCl | exchange of groups with methane | 1.9 | 1.9 |
| C#CCOC(=O)NCCl + O → C#CCO + O=C(O)NCCl | hydrolysis of the C(=O)-O bond | 2.6 | 1.0 |
| C#CCOC(=O)NCCl + C → C#CC + COC(=O)NCCl | exchange of groups with methane | -0.1 | -1.7 |
| C#CCOC(=O)NCCl + ClCl → C#CC(Cl)OC(=O)NCCl + Cl | chlorination of a saturated carbon | -25.3 | -24.6 |
| C#CCOC(=O)NCCl + O → C#CCOC(=O)O + NCCl | hydrolysis of the C(=O)-N bond | 4.9 | 3.5 |
| C#CCOC(=O)NCCl + [H][H] → C=CCOC(=O)NCCl | hydrogenation of the C#C bond to C=C | -43.4 | -34.5 |
| C#CCOC(=O)NCF + [H][H] → C=CCOC(=O)NCF | hydrogenation of the C#C bond to C=C | -43.3 | -34.3 |
| C#CCOC(=O)NCF + ClCl → C#CCOC(=O)NC(F)Cl + Cl | chlorination of a saturated carbon | -28.4 | -28.0 |
| C#CCOC(=O)NCF + ClCl → C#CC(Cl)OC(=O)NCF + Cl | chlorination of a saturated carbon | -26.6 | -25.9 |
| C#CCOC(=O)NCF + O → C#CCO + O=C(O)NCF | hydrolysis of the C(=O)-O bond | 2.7 | 1.3 |
| C#CCOC(=O)NCF + O → C#CCOC(=O)O + NCF | hydrolysis of the C(=O)-N bond | 4.7 | 3.7 |
| C#CCOC(=O)NCF + C → C#C + CCOC(=O)NCF | exchange of groups with methane | 2.1 | 2.2 |
| C#CCOC(=O)NCF + C → C#CC + COC(=O)NCF | exchange of groups with methane | 0.0 | -1.3 |
| C#CCOC(=O)NCN(C)C + O → C#CCO + CN(C)CNC(=O)O | hydrolysis of the C(=O)-O bond | 3.1 | 1.4 |
| C#CCOC(=O)NCN(C)C + [H][H] → C=CCOC(=O)NCN(C)C | hydrogenation of the C#C bond to C=C | -42.8 | -34.0 |
| C#CCOC(=O)NCN(C)C + C → C#CC + COC(=O)NCN(C)C | exchange of groups with methane | 0.8 | -0.7 |
| C#CCOC(=O)NCN(C)C + ClCl → C#CC(Cl)OC(=O)NCN(C)C + Cl | chlorination of a saturated carbon | -27.3 | -26.4 |
| C#CCOC(=O)NCN(C)C + O → C#CCOC(=O)O + CN(C)CN | hydrolysis of the C(=O)-N bond | 9.4 | 8.1 |
| C#CCOC(=O)NCN(C)C + ClCl → C#CCOC(=O)NCN(C)CCl + Cl | chlorination of a saturated carbon | -35.1 | -33.9 |
| C#CCOC(=O)NCN(C)C + C → C#C + CCOC(=O)NCN(C)C | exchange of groups with methane | 2.4 | 2.6 |
| C#CCOC(=O)NCO + ClCl → C#CCOC(=O)NC(O)Cl + Cl | chlorination of a saturated carbon | -31.2 | -30.1 |
| C#CCOC(=O)NCO → C#CCOC(=O)NC=O + [H][H] | loss of hydrogen from the alcohol | 9.8 | 1.1 |
| C#CCOC(=O)NCO + C → C#C + CCOC(=O)NCO | exchange of groups with methane | 2.1 | 2.2 |
| C#CCOC(=O)NCO + O → C#CCO + O=C(O)NCO | hydrolysis of the C(=O)-O bond | 2.5 | 1.1 |
| C#CCOC(=O)NCO + O → C#CCOC(=O)O + NCO | hydrolysis of the C(=O)-N bond | 8.9 | 7.5 |
| C#CCOC(=O)NCO + [H][H] → C=CCOC(=O)NCO | hydrogenation of the C#C bond to C=C | -43.3 | -34.3 |
| C#CCOC(=O)NCO + C → C#CC + COC(=O)NCO | exchange of groups with methane | 0.0 | -1.3 |
| C#CCOC(=O)NCO + ClCl → C#CC(Cl)OC(=O)NCO + Cl | chlorination of a saturated carbon | -26.8 | -26.2 |
| C#CCOC(=O)NCS + ClCl → C#CCOC(=O)NC(S)Cl + Cl | chlorination of a saturated carbon | -26.4 | -26.1 |
| C#CCOC(=O)NCS + O → C#CCOC(=O)O + NCS | hydrolysis of the C(=O)-N bond | 8.2 | 6.7 |
| C#CCOC(=O)NCS + [H][H] → C=CCOC(=O)NCS | hydrogenation of the C#C bond to C=C | -43.1 | -34.4 |
| C#CCOC(=O)NCS + ClCl → C#CC(Cl)OC(=O)NCS + Cl | chlorination of a saturated carbon | -26.9 | -26.2 |
| C#CCOC(=O)NCS + O → C#CCO + O=C(O)NCS | hydrolysis of the C(=O)-O bond | 2.5 | 0.9 |
| C#CCOC(=O)NCS + C → C#CC + COC(=O)NCS | exchange of groups with methane | 0.0 | -1.5 |
| C#CCOC(=O)NCS + C → C#C + CCOC(=O)NCS | exchange of groups with methane | 2.1 | 2.1 |
| C#CCOC(=O)NCS(C)(=O)=O + ClCl → C#CCOC(=O)NCS(=O)(=O)CCl + Cl | chlorination of a saturated carbon | -22.0 | -20.9 |
| C#CCOC(=O)NCS(C)(=O)=O + C → C#C + CCOC(=O)NCS(C)(=O)=O | exchange of groups with methane | 2.3 | 2.1 |
| C#CCOC(=O)NCS(C)(=O)=O + C → C#CC + COC(=O)NCS(C)(=O)=O | exchange of groups with methane | 0.4 | -1.5 |
| C#CCOC(=O)NCS(C)(=O)=O + O → C#CCO + CS(=O)(=O)CNC(=O)O | hydrolysis of the C(=O)-O bond | 3.1 | 1.0 |
| C#CCOC(=O)NCS(C)(=O)=O + ClCl → C#CCOC(=O)NC(Cl)S(C)(=O)=O + Cl | chlorination of a saturated carbon | -24.2 | -23.8 |
| C#CCOC(=O)NCS(C)(=O)=O + O → C#CCOC(=O)O + CS(=O)(=O)CN | hydrolysis of the C(=O)-N bond | 8.3 | 6.2 |
| C#CCOC(=O)NCS(C)(=O)=O + [H][H] → C=CCOC(=O)NCS(C)(=O)=O | hydrogenation of the C#C bond to C=C | -43.3 | -34.2 |
| C#CCOC(=O)NCSC + [H][H] → C=CCOC(=O)NCSC | hydrogenation of the C#C bond to C=C | -43.0 | -34.2 |
| C#CCOC(=O)NCSC + O → C#CCOC(=O)O + CSCN | hydrolysis of the C(=O)-N bond | 8.6 | 7.2 |
| C#CCOC(=O)NCSC + ClCl → C#CC(Cl)OC(=O)NCSC + Cl | chlorination of a saturated carbon | -27.5 | -26.4 |
| C#CCOC(=O)NCSC + ClCl → C#CCOC(=O)NCSCCl + Cl | chlorination of a saturated carbon | -26.3 | -25.4 |
| C#CCOC(=O)NCSC + C → C#C + CCOC(=O)NCSC | exchange of groups with methane | 2.1 | 2.5 |
| C#CCOC(=O)NCSC + O → C#CCO + CSCNC(=O)O | hydrolysis of the C(=O)-O bond | 2.6 | 1.0 |
| C#CCOC(=O)NCSC + C → C#CC + COC(=O)NCSC | exchange of groups with methane | 0.2 | -1.3 |
| C#CCOC(=O)NCSC + OO → C#CCOC(=O)NCS(C)=O + O | oxidation of the sulfur atom with hydrogen peroxide | -52.2 | -50.3 |
| C=CCNC(=O)OC + ClCl → C=CCNC(=O)OCCl + Cl | chlorination of a saturated carbon | -27.9 | -26.6 |
| C=CCNC(=O)OC + ClCl → C=CC(Cl)NC(=O)OC + Cl | chlorination of a saturated carbon | -30.8 | -29.9 |
| C=CCNC(=O)OC + Br → COC(=O)NCCCBr | addition of hydrogen bromide to the C=C bond | -18.8 | -7.9 |
| C=CCNC(=O)OC + BrBr → COC(=O)NCC(Br)CBr | addition of bromine to the C=C bond | -30.4 | -18.7 |
| C=CCNC(=O)OC + O → C=CCNC(=O)O + CO | hydrolysis of the C(=O)-O bond | 4.1 | 3.0 |
| C=CCNC(=O)OC + O → COC(=O)NCC(C)O | addition of water to the C=C bond | -14.3 | -2.3 |
| C=CCNC(=O)OC + O → C=CCN + COC(=O)O | hydrolysis of the C(=O)-N bond | 8.2 | 7.5 |
| C=CCNC(=O)OC + C → C=CC + CNC(=O)OC | exchange of groups with methane | 3.6 | 1.0 |
| C=CCNC(=O)OCBr + ClCl → C=CC(Cl)NC(=O)OCBr + Cl | chlorination of a saturated carbon | -29.7 | -29.1 |
| C=CCNC(=O)OCBr + O → C=CCN + O=C(O)OCBr | hydrolysis of the C(=O)-N bond | 7.8 | 6.9 |
| C=CCNC(=O)OCBr + O → O=C(NCCCO)OCBr | addition of water to the C=C bond | -9.8 | 1.3 |
| C=CCNC(=O)OCBr + O → C=CCNC(=O)O + OCBr | hydrolysis of the C(=O)-O bond | -1.0 | -2.6 |
| C=CCNC(=O)OCBr + C → C=C + CCNC(=O)OCBr | exchange of groups with methane | 3.9 | 2.9 |
| C=CCNC(=O)OCBr + ClCl → C=CCNC(=O)OC(Cl)Br + Cl | chlorination of a saturated carbon | -27.0 | -26.5 |
| C=CCNC(=O)OCBr + O → CC(O)CNC(=O)OCBr | addition of water to the C=C bond | -13.6 | -2.6 |
| C=CCNC(=O)OCBr + Cl → CC(Cl)CNC(=O)OCBr | addition of hydrogen chloride to the C=C bond | -18.9 | -8.1 |
| C=CCNC(=O)OCC#N + BrBr → N#CCOC(=O)NCC(Br)CBr | addition of bromine to the C=C bond | -30.1 | -17.6 |
| C=CCNC(=O)OCC#N + O → C=CCNC(=O)O + N#CCO | hydrolysis of the C(=O)-O bond | 2.3 | 0.7 |
| C=CCNC(=O)OCC#N + [H][H] → CCCNC(=O)OCC#N | hydrogenation of the C=C bond | -31.2 | -22.4 |
| C=CCNC(=O)OCC#N + C=CC=C → N#CCOC(=O)NCC1CC=CCC1 | Diels-Alder reaction with 1,3-butadiene | -40.6 | -25.2 |
| C=CCNC(=O)OCC#N + O → C=CCN + N#CCOC(=O)O | hydrolysis of the C(=O)-N bond | 9.9 | 9.0 |
| C=CCNC(=O)OCC#N + C → C=CC + CNC(=O)OCC#N | exchange of groups with methane | 3.6 | 0.8 |
| C=CCNC(=O)OCC#N + Cl → N#CCOC(=O)NCCCCl | addition of hydrogen chloride to the C=C bond | -16.7 | -5.4 |
| C=CCNC(=O)OCC#N + ClCl → C=CC(Cl)NC(=O)OCC#N + Cl | chlorination of a saturated carbon | -30.1 | -29.0 |